**Computed vibrations (isolated molecules, harmonic)**

CC(=O)Nc1ccc(C(C)=O)c(C(C)=O)c1, C12H13NO3:

Vibrational wavenumbers, cm⁻¹: 31, 34, 42, 56, 84, 111, 112, 121, 143, 172, 205, 220, 278, 287, 307, 350, 368, 414, 464, 506, 538, 563, 570, 595, 601, 618, 652, 664, 713, 758, 768, 862, 886, 894, 974, 981, 992, 1005, 1022, 1041, 1047, 1058, 1067, 1123, 1165, 1237, 1259, 1280, 1304, 1324, 1352, 1392, 1396, 1405, 1421, 1475, 1478, 1479, 1480, 1488, 1498, 1532, 1561, 1625, 1651, 1732, 1756, 1770, 3046, 3048, 3055, 3120, 3130, 3132, 3166, 3166, 3167, 3172, 3201, 3261, 3633
Zero-point energy: 143.9 kcal/mol
Entropy at 298.15 K (vibrations below 60 cm^-1 counted as 60): 545.6 J/(mol K)
Rotational constants (GHz): 0.993, 0.291, 0.235

CC(=O)Nc1ccc(C)cc1Cl, C9H10ClNO:

Vibrational wavenumbers, cm⁻¹: 6, 34, 45, 64, 144, 160, 182, 222, 288, 326, 354, 418, 446, 467, 506, 551, 571, 626, 649, 697, 723, 820, 848, 890, 896, 977, 989, 1019, 1023, 1058, 1065, 1077, 1164, 1235, 1260, 1279, 1302, 1336, 1405, 1419, 1430, 1476, 1496, 1497, 1499, 1519, 1571, 1627, 1662, 1764, 3040, 3055, 3108, 3130, 3130, 3168, 3182, 3194, 3256, 3620
Zero-point energy: 108.6 kcal/mol
Entropy at 298.15 K (vibrations below 60 cm^-1 counted as 60): 465.5 J/(mol K)
Rotational constants (GHz): 1.253, 0.550, 0.384